Calculated effects of one substituent (isolated molecules, 298.15 K, from a machine-learned potential, ±2 kJ/mol)

**Bond dissociation enthalpy**

| substituent | molecule | product | bond dissociation enthalpy (kJ/mol) |
| --- | --- | --- | --- |
| tert-butyl | CC(C)(C)CCCC(N)=O | [CH2]CC(C)(C)C + [CH2]C(N)=O | 358.9 |
| isopropyl | CC(C)CCCC(N)=O | [CH2]CC(C)C + [CH2]C(N)=O | 360.5 |
| ethyl | CCCCCC(N)=O | [CH2]CCC + [CH2]C(N)=O | 360.8 |
| allyl | C=CCCCCC(N)=O | [CH2]CCC=C + [CH2]C(N)=O | 362.0 |
| formyl | NC(=O)CCCC=O | [CH2]C(N)=O + [CH2]CC=O | 364.1 |
| chloro | NC(=O)CCCCl | [CH2]C(N)=O + [CH2]CCl | 365.8 |
| trifluoromethyl | NC(=O)CCCC(F)(F)F | [CH2]C(N)=O + [CH2]CC(F)(F)F | 366.0 |
| methoxy | COCCCC(N)=O | [CH2]COC + [CH2]C(N)=O | 368.8 |
| dimethylamino | CN(C)CCCC(N)=O | [CH2]CN(C)C + [CH2]C(N)=O | 369.9 |
| methylsulfonyl | CS(=O)(=O)CCCC(N)=O | [CH2]CS(C)(=O)=O + [CH2]C(N)=O | 370.3 |
| hydroxy | NC(=O)CCCO | [CH2]C(N)=O + [CH2]CO | 370.3 |
| hydroxymethyl | NC(=O)CCCCO | [CH2]C(N)=O + [CH2]CCO | 374.3 |

| substituent | molecule | product | bond dissociation enthalpy (kJ/mol) |
| --- | --- | --- | --- |
| phenoxy | O=CCC(CF)COc1ccccc1 | O=CC[CH]CF + [CH2]Oc1ccccc1 | 369.3 |
| chloromethyl | O=CCC(CF)CCCl | O=CC[CH]CF + [CH2]CCl | 372.2 |
| H | CC(CF)CC=O | [CH3] + O=CC[CH]CF | 375.9 |
| difluoromethyl | O=CCC(CF)CC(F)F | O=CC[CH]CF + [CH2]C(F)F | 379.9 |
| 2-hydroxyethyl | O=CCC(CF)CCCO | O=CC[CH]CF + [CH2]CCO | 380.0 |
| trifluoromethyl | O=CCC(CF)CC(F)(F)F | O=CC[CH]CF + [CH2]C(F)(F)F | 382.3 |

**Deprotonation enthalpy**

| substituent | molecule | product | deprotonation enthalpy (kJ/mol) |
| --- | --- | --- | --- |
| nitroamino | O=C(O)CNC(=O)CN[N+](=O)[O-] | O=C(O)[CH-]NC(=O)CN[N+](=O)[O-] | 1444.9 |
| cyano | N#CCC(=O)NCC(=O)O | N#CCC(=O)N[CH-]C(=O)O | 1459.7 |
| carbamoyl | NC(=O)CC(=O)NCC(=O)O | NC(=O)CC(=O)N[CH-]C(=O)O | 1460.2 |
| acetyl | CC(=O)CC(=O)NCC(=O)O | CC(=O)CC(=O)N[CH-]C(=O)O | 1468.8 |
| hydroxy | O=C(O)CNC(=O)CO | O=C(O)[CH-]NC(=O)CO | 1469.3 |
| dimethoxyphosphoryl | COP(=O)(CC(=O)NCC(=O)O)OC | COP(=O)(CC(=O)N[CH-]C(=O)O)OC | 1475.1 |
| mercapto | O=C(O)CNC(=O)CS | O=C(O)[CH-]NC(=O)CS | 1475.7 |
| fluoro | O=C(O)CNC(=O)CF | O=C(O)[CH-]NC(=O)CF | 1482.4 |
| ethynyl | C#CCC(=O)NCC(=O)O | C#CCC(=O)N[CH-]C(=O)O | 1487.9 |
| methoxy | COCC(=O)NCC(=O)O | COCC(=O)N[CH-]C(=O)O | 1490.3 |
| aminomethyl | NCCC(=O)NCC(=O)O | NCCC(=O)N[CH-]C(=O)O | 1493.9 |
| cyclopropyl | O=C(O)CNC(=O)CC1CC1 | O=C(O)[CH-]NC(=O)CC1CC1 | 1495.4 |